Bond dissociation enthalpies (computed, gas phase, 298.15 K, some bonds left out, machine-learned potential, ±2 kJ/mol)

**CSC1CCC(C(N)=O)C(CN)C1**

bond,radicals formed,bond dissociation enthalpy (kJ/mol)
C-S,[CH3] + NCC1CC([S])CCC1C(N)=O,309
C-S,C[S] + NCC1C[CH]CCC1C(N)=O,307
C-C,CSC1CC[CH]C(CN)C1 + N[C]=O,372
C-N,CSC1CCC([C]=O)C(CN)C1 + [NH2],423
C-C,CSC1C[CH]C(C(N)=O)CC1 + [CH2]N,353
C-N,[CH2]C1CC(SC)CCC1C(N)=O + [NH2],367
C-H,[CH2]SC1CCC(C(N)=O)C(CN)C1 + [H],392
C-H,CS[C]1CCC(C(N)=O)C(CN)C1 + [H],388
C-H,CSC1[CH]CC(C(N)=O)C(CN)C1 + [H],412
C-H,CSC1C[CH]C(C(N)=O)C(CN)C1 + [H],417
C-H,CSC1CC[C](C(N)=O)C(CN)C1 + [H],398
N-H,CSC1CCC(C([NH])=O)C(CN)C1 + [H],474
C-H,CSC1CCC(C(N)=O)[C](CN)C1 + [H],403
C-H,CSC1CCC(C(N)=O)C([CH]N)C1 + [H],393
N-H,CSC1CCC(C(N)=O)C(C[NH])C1 + [H],419
C-H,CSC1[CH]C(CN)C(C(N)=O)CC1 + [H],415

**CSC1CCC(C(N)=O)CC1C(C)C**

bond,radicals formed,bond dissociation enthalpy (kJ/mol)
C-S,[CH3] + CC(C)C1CC(C(N)=O)CCC1[S],305
C-S,C[S] + CC(C)C1[CH]CCC(C(N)=O)C1,301
C-C,CSC1CC[CH]CC1C(C)C + N[C]=O,361
C-N,CSC1CCC([C]=O)CC1C(C)C + [NH2],410
C-C,CSC1[CH]CC(C(N)=O)CC1 + C[CH]C,353
C-C,C[CH]C1CC(C(N)=O)CCC1SC + [CH3],363
C-H,[CH2]SC1CCC(C(N)=O)CC1C(C)C + [H],390
C-H,CS[C]1CCC(C(N)=O)CC1C(C)C + [H],388
C-H,CSC1[CH]CC(C(N)=O)CC1C(C)C + [H],410
C-H,CSC1C[CH]C(C(N)=O)CC1C(C)C + [H],414
C-H,CSC1CC[C](C(N)=O)CC1C(C)C + [H],385
N-H,CSC1CCC(C([NH])=O)CC1C(C)C + [H],468
C-H,CSC1CCC(C(N)=O)[CH]C1C(C)C + [H],408
C-H,CSC1CCC(C(N)=O)C[C]1C(C)C + [H],399
C-H,CSC1CCC(C(N)=O)CC1[C](C)C + [H],399
C-H,[CH2]C(C)C1CC(C(N)=O)CCC1SC + [H],424

**CSC1CCC(C=O)C(C(F)(F)F)C1**

bond,radicals formed,bond dissociation enthalpy (kJ/mol)
C-S,[CH3] + O=CC1CCC([S])CC1C(F)(F)F,311
C-S,C[S] + O=CC1CC[CH]CC1C(F)(F)F,304
C-C,CSC1CC[CH]C(C(F)(F)F)C1 + [CH]=O,340
C-C,CSC1C[CH]C(C=O)CC1 + F[C](F)F,412
C-F,CSC1CCC(C=O)C([C](F)F)C1 + [F],530
C-H,[CH2]SC1CCC(C=O)C(C(F)(F)F)C1 + [H],395
C-H,CS[C]1CCC(C=O)C(C(F)(F)F)C1 + [H],389
C-H,CSC1[CH]CC(C=O)C(C(F)(F)F)C1 + [H],418
C-H,CSC1C[CH]C(C=O)C(C(F)(F)F)C1 + [H],419
C-H,CSC1CC[C](C=O)C(C(F)(F)F)C1 + [H],371
C-H,CSC1CCC([C]=O)C(C(F)(F)F)C1 + [H],375
C-H,CSC1CCC(C=O)[C](C(F)(F)F)C1 + [H],422

**CSC1CCC(CN)CC1C**

bond,radicals formed,bond dissociation enthalpy (kJ/mol)
C-S,[CH3] + CC1CC(CN)CCC1[S],305
C-S,C[S] + CC1[CH]CCC(CN)C1,302
C-C,CSC1CC[CH]CC1C + [CH2]N,342
C-N,[CH2]C1CCC(SC)C(C)C1 + [NH2],358
C-C,CSC1[CH]CC(CN)CC1 + [CH3],373
C-H,[CH2]SC1CCC(CN)CC1C + [H],389
C-H,CS[C]1CCC(CN)CC1C + [H],389
C-H,CSC1[CH]CC(CN)CC1C + [H],415
C-H,CSC1C[CH]C(CN)CC1C + [H],415
C-H,CSC1CC[C](CN)CC1C + [H],408
C-H,CSC1CCC([CH]N)CC1C + [H],390
N-H,CSC1CCC(C[NH])CC1C + [H],415
C-H,CSC1CCC(CN)[CH]C1C + [H],415
C-H,CSC1CCC(CN)C[C]1C + [H],407
C-H,[CH2]C1CC(CN)CCC1SC + [H],427

**CSC1CCC(Cc2ccccc2)CC1S**

bond,radicals formed,bond dissociation enthalpy (kJ/mol)
C-S,[CH3] + [S]C1CCC(Cc2ccccc2)CC1S,307
C-S,C[S] + SC1[CH]CCC(Cc2ccccc2)C1,305
C-C,CSC1CC[CH]CC1S + [CH2]c1ccccc1,326
C-C,[CH2]C1CCC(SC)C(S)C1 + [c]1ccccc1,435
C-S,CSC1[CH]CC(Cc2ccccc2)CC1 + [SH],308
C-H,[CH2]SC1CCC(Cc2ccccc2)CC1S + [H],392
C-H,CS[C]1CCC(Cc2ccccc2)CC1S + [H],382
C-H,CSC1[CH]CC(Cc2ccccc2)CC1S + [H],413
C-H,CSC1C[CH]C(Cc2ccccc2)CC1S + [H],417
C-H,CSC1CC[C](Cc2ccccc2)CC1S + [H],410
C-H,CSC1CCC([CH]c2ccccc2)CC1S + [H],386
C-H,CSC1CCC(Cc2[c]cccc2)CC1S + [H],471
C-H,CSC1CCC(Cc2c[c]ccc2)CC1S + [H],471
C-H,CSC1CCC(Cc2cc[c]cc2)CC1S + [H],472
C-H,CSC1CCC(Cc2ccccc2)[CH]C1S + [H],418
C-H,CSC1CCC(Cc2ccccc2)C[C]1S + [H],383
S-H,CSC1CCC(Cc2ccccc2)CC1[S] + [H],365

**CSC1CCC(F)C(S)C1**

bond,radicals formed,bond dissociation enthalpy (kJ/mol)
C-S,[CH3] + FC1CCC([S])CC1S,309
C-S,C[S] + FC1CC[CH]CC1S,303
C-F,CSC1CC[CH]C(S)C1 + [F],483
C-S,CSC1C[CH]C(F)CC1 + [SH],315
C-H,[CH2]SC1CCC(F)C(S)C1 + [H],391
C-H,CS[C]1CCC(F)C(S)C1 + [H],387
C-H,CSC1[CH]CC(F)C(S)C1 + [H],411
C-H,CSC1C[CH]C(F)C(S)C1 + [H],420
C-H,CSC1CC[C](F)C(S)C1 + [H],408
C-H,CSC1CCC(F)[C](S)C1 + [H],391
S-H,CSC1CCC(F)C([S])C1 + [H],366
C-H,CSC1[CH]C(S)C(F)CC1 + [H],419

**CSC1CCC(N)C(C=O)C1**

bond,radicals formed,bond dissociation enthalpy (kJ/mol)
C-S,[CH3] + NC1CCC([S])CC1C=O,309
C-S,C[S] + NC1CC[CH]CC1C=O,305
C-N,CSC1CC[CH]C(C=O)C1 + [NH2],368
C-C,CSC1C[CH]C(N)CC1 + [CH]=O,353
C-H,[CH2]SC1CCC(N)C(C=O)C1 + [H],391
C-H,CS[C]1CCC(N)C(C=O)C1 + [H],388
C-H,CSC1[CH]CC(N)C(C=O)C1 + [H],418
C-H,CSC1C[CH]C(N)C(C=O)C1 + [H],418
C-H,CSC1CC[C](N)C(C=O)C1 + [H],382
N-H,CSC1CCC([NH])C(C=O)C1 + [H],426
C-H,CSC1CCC(N)[C](C=O)C1 + [H],375
C-H,CSC1CCC(N)C([C]=O)C1 + [H],375
C-H,CSC1[CH]C(C=O)C(N)CC1 + [H],419

**CSC1CCC(N)CC1c1ccccc1**

bond,radicals formed,bond dissociation enthalpy (kJ/mol)
C-S,[CH3] + NC1CCC([S])C(c2ccccc2)C1,307
C-S,C[S] + NC1CC[CH]C(c2ccccc2)C1,302
C-N,CSC1CC[CH]CC1c1ccccc1 + [NH2],361
C-C,CSC1[CH]CC(N)CC1 + [c]1ccccc1,421
C-H,[CH2]SC1CCC(N)CC1c1ccccc1 + [H],391
C-H,CS[C]1CCC(N)CC1c1ccccc1 + [H],388
C-H,CSC1[CH]CC(N)CC1c1ccccc1 + [H],414
C-H,CSC1C[CH]C(N)CC1c1ccccc1 + [H],415
C-H,CSC1CC[C](N)CC1c1ccccc1 + [H],379
N-H,CSC1CCC([NH])CC1c1ccccc1 + [H],421
C-H,CSC1CCC(N)[CH]C1c1ccccc1 + [H],414
C-H,CSC1CCC(N)C[C]1c1ccccc1 + [H],367
C-H,CSC1CCC(N)CC1c1[c]cccc1 + [H],464
C-H,CSC1CCC(N)CC1c1c[c]ccc1 + [H],470
C-H,CSC1CCC(N)CC1c1cc[c]cc1 + [H],469